## Enthalpies of homolysis, computed (isolated molecules, 298.15 K, ±0.02 eV)

### O=C(CC(F)(F)F)OCC1CC1

{"bond": "C-C", "radicals_formed": "O=[C]OCC1CC1 + [CH2]C(F)(F)F", "enthalpy_of_homolysis_ev": 3.997}
{"bond": "C-C", "radicals_formed": "[CH2]C(=O)OCC1CC1 + F[C](F)F", "enthalpy_of_homolysis_ev": 4.058}
{"bond": "C-F", "radicals_formed": "O=C(C[C](F)F)OCC1CC1 + fluorine atom ([F])", "enthalpy_of_homolysis_ev": 5.496}
{"bond": "C-O", "radicals_formed": "O=[C]CC(F)(F)F + [O]CC1CC1", "enthalpy_of_homolysis_ev": 4.341}
{"bond": "C-O", "radicals_formed": "[O]C(=O)CC(F)(F)F + [CH2]C1CC1", "enthalpy_of_homolysis_ev": 3.870}
{"bond": "C-C", "radicals_formed": "[CH2]OC(=O)CC(F)(F)F + [CH]1CC1", "enthalpy_of_homolysis_ev": 4.316}
{"bond": "C-H", "radicals_formed": "O=C([CH]C(F)(F)F)OCC1CC1 + hydrogen atom ([H])", "enthalpy_of_homolysis_ev": 4.339}
{"bond": "C-H", "radicals_formed": "O=C(CC(F)(F)F)O[CH]C1CC1 + hydrogen atom ([H])", "enthalpy_of_homolysis_ev": 4.192}
{"bond": "C-H", "radicals_formed": "O=C(CC(F)(F)F)OC[C]1CC1 + hydrogen atom ([H])", "enthalpy_of_homolysis_ev": 4.654}
{"bond": "C-H", "radicals_formed": "O=C(CC(F)(F)F)OCC1[CH]C1 + hydrogen atom ([H])", "enthalpy_of_homolysis_ev": 4.743}

### O=C(CC(F)(F)F)OCO

{"bond": "C-C", "radicals_formed": "O=[C]OCO + [CH2]C(F)(F)F", "enthalpy_of_homolysis_ev": 4.035}
{"bond": "C-C", "radicals_formed": "[CH2]C(=O)OCO + F[C](F)F", "enthalpy_of_homolysis_ev": 4.028}
{"bond": "C-F", "radicals_formed": "O=C(C[C](F)F)OCO + fluorine atom ([F])", "enthalpy_of_homolysis_ev": 5.493}
{"bond": "C-O", "radicals_formed": "O=[C]CC(F)(F)F + [O]CO", "enthalpy_of_homolysis_ev": 4.287}
{"bond": "C-O", "radicals_formed": "[O]C(=O)CC(F)(F)F + [CH2]O", "enthalpy_of_homolysis_ev": 4.106}
{"bond": "C-O", "radicals_formed": "[CH2]OC(=O)CC(F)(F)F + hydroxyl radical ([OH])", "enthalpy_of_homolysis_ev": 4.370}
{"bond": "C-H", "radicals_formed": "O=C([CH]C(F)(F)F)OCO + hydrogen atom ([H])", "enthalpy_of_homolysis_ev": 4.341}
{"bond": "C-H", "radicals_formed": "O=C(CC(F)(F)F)O[CH]O + hydrogen atom ([H])", "enthalpy_of_homolysis_ev": 4.274}
{"bond": "O-H", "radicals_formed": "[O]COC(=O)CC(F)(F)F + hydrogen atom ([H])", "enthalpy_of_homolysis_ev": 4.662}

### O=C(CC(F)(F)F)OCS

{"bond": "C-C", "radicals_formed": "O=[C]OCS + [CH2]C(F)(F)F", "enthalpy_of_homolysis_ev": 4.034}
{"bond": "C-C", "radicals_formed": "[CH2]C(=O)OCS + F[C](F)F", "enthalpy_of_homolysis_ev": 4.035}
{"bond": "C-F", "radicals_formed": "O=C(C[C](F)F)OCS + fluorine atom ([F])", "enthalpy_of_homolysis_ev": 5.490}
{"bond": "C-O", "radicals_formed": "O=[C]CC(F)(F)F + [O]CS", "enthalpy_of_homolysis_ev": 4.307}
{"bond": "C-O", "radicals_formed": "[O]C(=O)CC(F)(F)F + [CH2]S", "enthalpy_of_homolysis_ev": 3.687}
{"bond": "C-S", "radicals_formed": "[CH2]OC(=O)CC(F)(F)F + sulfanyl radical ([SH])", "enthalpy_of_homolysis_ev": 3.245}
{"bond": "C-H", "radicals_formed": "O=C([CH]C(F)(F)F)OCS + hydrogen atom ([H])", "enthalpy_of_homolysis_ev": 4.343}
{"bond": "C-H", "radicals_formed": "O=C(CC(F)(F)F)O[CH]S + hydrogen atom ([H])", "enthalpy_of_homolysis_ev": 4.220}
{"bond": "S-H", "radicals_formed": "O=C(CC(F)(F)F)OC[S] + hydrogen atom ([H])", "enthalpy_of_homolysis_ev": 3.815}

### O=C(CC(F)(F)F)OC[N+](=O)[O-]

{"bond": "C-C", "radicals_formed": "O=[C]OC[N+](=O)[O-] + [CH2]C(F)(F)F", "enthalpy_of_homolysis_ev": 4.113}
{"bond": "C-C", "radicals_formed": "[CH2]C(=O)OC[N+](=O)[O-] + F[C](F)F", "enthalpy_of_homolysis_ev": 3.992}
{"bond": "C-F", "radicals_formed": "O=C(C[C](F)F)OC[N+](=O)[O-] + fluorine atom ([F])", "enthalpy_of_homolysis_ev": 5.469}
{"bond": "C-O", "radicals_formed": "O=[C]CC(F)(F)F + [O]C[N+](=O)[O-]", "enthalpy_of_homolysis_ev": 4.245}
{"bond": "C-O", "radicals_formed": "[O]C(=O)CC(F)(F)F + [CH2][N+](=O)[O-]", "enthalpy_of_homolysis_ev": 3.827}
{"bond": "C-H", "radicals_formed": "O=C([CH]C(F)(F)F)OC[N+](=O)[O-] + hydrogen atom ([H])", "enthalpy_of_homolysis_ev": 4.351}
{"bond": "C-H", "radicals_formed": "O=C(CC(F)(F)F)O[CH][N+](=O)[O-] + hydrogen atom ([H])", "enthalpy_of_homolysis_ev": 4.367}
{"bond": "C-N", "radicals_formed": "[CH2]OC(=O)CC(F)(F)F + O=[N+][O-]", "enthalpy_of_homolysis_ev": 2.515}

### O=C(CC1CC1)OCBr

{"bond": "C-C", "radicals_formed": "O=[C]OCBr + [CH2]C1CC1", "enthalpy_of_homolysis_ev": 3.982}
{"bond": "C-C", "radicals_formed": "[CH2]C(=O)OCBr + [CH]1CC1", "enthalpy_of_homolysis_ev": 4.105}
{"bond": "C-O", "radicals_formed": "O=[C]CC1CC1 + [O]CBr", "enthalpy_of_homolysis_ev": 4.182}
{"bond": "C-O", "radicals_formed": "[O]C(=O)CC1CC1 + [CH2]Br", "enthalpy_of_homolysis_ev": 3.753}
{"bond": "C-Br", "radicals_formed": "[CH2]OC(=O)CC1CC1 + bromine atom ([Br])", "enthalpy_of_homolysis_ev": 2.952}
{"bond": "C-H", "radicals_formed": "O=C([CH]C1CC1)OCBr + hydrogen atom ([H])", "enthalpy_of_homolysis_ev": 3.922}
{"bond": "C-H", "radicals_formed": "O=C(C[C]1CC1)OCBr + hydrogen atom ([H])", "enthalpy_of_homolysis_ev": 4.624}
{"bond": "C-H", "radicals_formed": "O=C(CC1[CH]C1)OCBr + hydrogen atom ([H])", "enthalpy_of_homolysis_ev": 4.741}
{"bond": "C-H", "radicals_formed": "O=C(CC1CC1)O[CH]Br + hydrogen atom ([H])", "enthalpy_of_homolysis_ev": 4.309}

### O=C(CC1CC1)OCC(F)(F)F

{"bond": "C-C", "radicals_formed": "O=[C]OCC(F)(F)F + [CH2]C1CC1", "enthalpy_of_homolysis_ev": 4.006}
{"bond": "C-C", "radicals_formed": "[CH2]C(=O)OCC(F)(F)F + [CH]1CC1", "enthalpy_of_homolysis_ev": 4.125}
{"bond": "C-O", "radicals_formed": "O=[C]CC1CC1 + [O]CC(F)(F)F", "enthalpy_of_homolysis_ev": 4.334}
{"bond": "C-O", "radicals_formed": "[O]C(=O)CC1CC1 + [CH2]C(F)(F)F", "enthalpy_of_homolysis_ev": 3.805}
{"bond": "C-C", "radicals_formed": "[CH2]OC(=O)CC1CC1 + F[C](F)F", "enthalpy_of_homolysis_ev": 4.183}
{"bond": "C-F", "radicals_formed": "O=C(CC1CC1)OC[C](F)F + fluorine atom ([F])", "enthalpy_of_homolysis_ev": 5.513}
{"bond": "C-H", "radicals_formed": "O=C([CH]C1CC1)OCC(F)(F)F + hydrogen atom ([H])", "enthalpy_of_homolysis_ev": 3.910}
{"bond": "C-H", "radicals_formed": "O=C(C[C]1CC1)OCC(F)(F)F + hydrogen atom ([H])", "enthalpy_of_homolysis_ev": 4.639}
{"bond": "C-H", "radicals_formed": "O=C(CC1[CH]C1)OCC(F)(F)F + hydrogen atom ([H])", "enthalpy_of_homolysis_ev": 4.727}
{"bond": "C-H", "radicals_formed": "O=C(CC1CC1)O[CH]C(F)(F)F + hydrogen atom ([H])", "enthalpy_of_homolysis_ev": 4.323}

### O=C(CC1CC1)OCCO

{"bond": "C-C", "radicals_formed": "O=[C]OCCO + [CH2]C1CC1", "enthalpy_of_homolysis_ev": 3.941}
{"bond": "C-C", "radicals_formed": "[CH2]C(=O)OCCO + [CH]1CC1", "enthalpy_of_homolysis_ev": 4.115}
{"bond": "C-O", "radicals_formed": "O=[C]CC1CC1 + [O]CCO", "enthalpy_of_homolysis_ev": 4.336}
{"bond": "C-O", "radicals_formed": "[O]C(=O)CC1CC1 + [CH2]CO", "enthalpy_of_homolysis_ev": 3.917}
{"bond": "C-C", "radicals_formed": "[CH2]OC(=O)CC1CC1 + [CH2]O", "enthalpy_of_homolysis_ev": 3.790}
{"bond": "C-O", "radicals_formed": "[CH2]COC(=O)CC1CC1 + hydroxyl radical ([OH])", "enthalpy_of_homolysis_ev": 4.161}
{"bond": "C-H", "radicals_formed": "O=C([CH]C1CC1)OCCO + hydrogen atom ([H])", "enthalpy_of_homolysis_ev": 3.899}
{"bond": "C-H", "radicals_formed": "O=C(C[C]1CC1)OCCO + hydrogen atom ([H])", "enthalpy_of_homolysis_ev": 4.657}
{"bond": "C-H", "radicals_formed": "O=C(CC1[CH]C1)OCCO + hydrogen atom ([H])", "enthalpy_of_homolysis_ev": 4.726}
{"bond": "C-H", "radicals_formed": "O=C(CC1CC1)O[CH]CO + hydrogen atom ([H])", "enthalpy_of_homolysis_ev": 4.351}
{"bond": "C-H", "radicals_formed": "O=C(CC1CC1)OC[CH]O + hydrogen atom ([H])", "enthalpy_of_homolysis_ev": 3.958}
{"bond": "O-H", "radicals_formed": "[O]CCOC(=O)CC1CC1 + hydrogen atom ([H])", "enthalpy_of_homolysis_ev": 4.636}

### O=C(CC1CC1)OCCc1ccccc1

{"bond": "C-C", "radicals_formed": "O=[C]OCCc1ccccc1 + [CH2]C1CC1", "enthalpy_of_homolysis_ev": 3.933}
{"bond": "C-C", "radicals_formed": "[CH2]C(=O)OCCc1ccccc1 + [CH]1CC1", "enthalpy_of_homolysis_ev": 4.117}
{"bond": "C-O", "radicals_formed": "O=[C]CC1CC1 + [O]CCc1ccccc1", "enthalpy_of_homolysis_ev": 4.354}
{"bond": "C-O", "radicals_formed": "[O]C(=O)CC1CC1 + [CH2]Cc1ccccc1", "enthalpy_of_homolysis_ev": 3.920}
{"bond": "C-C", "radicals_formed": "[CH2]OC(=O)CC1CC1 + benzyl radical ([CH2]c1ccccc1)", "enthalpy_of_homolysis_ev": 3.386}
{"bond": "C-C", "radicals_formed": "[CH2]COC(=O)CC1CC1 + phenyl radical ([c]1ccccc1)", "enthalpy_of_homolysis_ev": 4.524}
{"bond": "C-H", "radicals_formed": "O=C([CH]C1CC1)OCCc1ccccc1 + hydrogen atom ([H])", "enthalpy_of_homolysis_ev": 3.921}
{"bond": "C-H", "radicals_formed": "O=C(C[C]1CC1)OCCc1ccccc1 + hydrogen atom ([H])", "enthalpy_of_homolysis_ev": 4.643}
{"bond": "C-H", "radicals_formed": "O=C(CC1[CH]C1)OCCc1ccccc1 + hydrogen atom ([H])", "enthalpy_of_homolysis_ev": 4.720}
{"bond": "C-H", "radicals_formed": "O=C(CC1CC1)O[CH]Cc1ccccc1 + hydrogen atom ([H])", "enthalpy_of_homolysis_ev": 4.263}
{"bond": "C-H", "radicals_formed": "O=C(CC1CC1)OC[CH]c1ccccc1 + hydrogen atom ([H])", "enthalpy_of_homolysis_ev": 3.874}
{"bond": "C-H", "radicals_formed": "O=C(CC1CC1)OCCc1[c]cccc1 + hydrogen atom ([H])", "enthalpy_of_homolysis_ev": 4.874}
{"bond": "C-H", "radicals_formed": "O=C(CC1CC1)OCCc1c[c]ccc1 + hydrogen atom ([H])", "enthalpy_of_homolysis_ev": 4.881}
{"bond": "C-H", "radicals_formed": "O=C(CC1CC1)OCCc1cc[c]cc1 + hydrogen atom ([H])", "enthalpy_of_homolysis_ev": 4.899}